## Reaction enthalpies from bond strengths, computed (isolated molecules, 298.15 K, bond dissociation enthalpies in kJ/mol, machine-learned potential, ±2 kJ/mol)

COc1ccc(C(F)(F)F)o1 + hydrogen, [H][H] -> methanol, CO + 2-trifluoromethylfuran, FC(F)(F)c1ccco1: ΔH -45.8 kJ/mol
  broken: O-C in COc1ccc(C(F)(F)F)o1 461.6, H-H in hydrogen, [H][H] 435.4
  formed: O-H in methanol, CO 438.1, C-H in 2-trifluoromethylfuran, FC(F)(F)c1ccco1 504.7

CC(C)(C)c1nc(C(=O)O)c[nH]1 + hydrogen chloride, Cl -> CC(C)(CCl)c1nc(C(=O)O)c[nH]1 + hydrogen, [H][H]: ΔH 62.7 kJ/mol
  broken: C-H in CC(C)(C)c1nc(C(=O)O)c[nH]1 425.8, Cl-H in hydrogen chloride, Cl 431.1
  formed: C-Cl in CC(C)(CCl)c1nc(C(=O)O)c[nH]1 358.8, H-H in hydrogen, [H][H] 435.4

CN1CCCCC1 + hydrogen bromide, Br -> CN1CCC(Br)CC1 + hydrogen, [H][H]: ΔH 42.6 kJ/mol
  broken: C-H in CN1CCCCC1 415.2, Br-H in hydrogen bromide, Br 364.7
  formed: C-Br in CN1CCC(Br)CC1 301.9, H-H in hydrogen, [H][H] 435.4